Distorted molecules, calculated forces (eV/Å, ±0.009) and positions (Å). Atoms in the order of the SMILES, hydrogens last

# C/C=C/[C@@H](C=O)Cc1ccccc1

Energy above the relaxed shape: 9.46 eV

atom Fx Fy Fz x y z
C1 -20.77 7.56 0.80 -0.13 -0.62 -3.44
C2 4.51 -2.27 6.30 -0.76 -0.81 -2.13
C3 0.51 -0.11 -6.81 0.02 -1.33 -0.96
C4 -5.89 -3.39 -8.81 -0.40 -1.63 0.47
C5 2.22 2.10 5.14 -0.52 -3.22 0.45
O6 -1.37 0.33 -2.60 0.13 -3.80 1.35
C7 4.88 3.13 5.56 0.44 -1.00 1.30
C8 4.06 -9.21 -0.20 0.30 0.62 1.23
C9 -5.36 5.41 1.97 -0.56 1.16 2.03
C10 14.44 -8.85 -11.67 -0.84 2.52 1.96
C11 -5.31 2.02 3.12 0.16 3.26 1.18
C12 9.50 -0.96 -4.43 1.04 2.60 0.54
C13 0.73 3.73 -4.08 1.36 1.19 0.69
H14 17.31 -8.12 -2.50 0.62 -0.97 -3.54
H15 2.36 0.85 0.75 -1.00 -1.09 -4.13
H16 0.47 -0.12 -0.26 -0.20 0.45 -3.66
H17 -1.63 0.69 -0.29 -1.63 -0.34 -1.79
H18 -2.25 1.06 1.52 1.07 -1.79 -1.38
H19 1.19 -0.74 1.62 -1.47 -1.20 0.27
H20 -0.46 -0.62 -1.00 -1.27 -3.67 -0.15
H21 -0.07 0.64 0.70 0.25 -1.41 2.29
H22 -1.71 0.56 -0.42 1.55 -1.30 1.20
H23 -0.98 -2.13 1.08 -1.29 0.71 2.60
H24 -11.46 9.75 11.03 -1.32 2.99 2.45
H25 -0.15 -0.35 -0.20 0.13 4.35 1.17
H26 -3.06 -1.76 1.93 1.99 3.25 -0.12
H27 -1.71 0.79 1.74 2.17 0.70 0.00

# O=C[C@@H]1NC(=O)[C@H]1c1ccc([N+](=O)[O-])cc1

Energy above the relaxed shape: 1.89 eV

atom Fx Fy Fz x y z
O1 -0.01 0.01 0.02 3.94 -0.77 0.39
C2 0.03 0.00 -0.08 3.46 0.29 0.70
C3 0.80 0.39 0.29 2.28 0.89 0.00
N4 -0.07 -0.09 0.07 2.19 2.35 0.06
C5 -0.38 0.23 -0.41 0.95 2.39 0.64
O6 0.10 -0.10 0.06 0.18 3.28 0.87
C7 3.85 0.66 1.04 0.96 0.86 0.84
C8 -10.70 5.16 0.25 0.06 -0.05 0.31
C9 3.33 -4.09 -1.06 0.02 -1.24 -0.16
C10 -1.69 0.11 -0.23 -1.04 -2.00 -0.63
C11 0.85 -1.10 -0.28 -2.31 -1.44 -0.63
N12 0.12 -0.10 -0.03 -3.43 -2.23 -1.13
O13 -0.03 0.00 0.00 -3.19 -3.36 -1.54
O14 -0.02 0.05 0.02 -4.54 -1.72 -1.11
C15 1.06 1.29 0.68 -2.55 -0.15 -0.17
C16 2.39 -1.85 -0.27 -1.48 0.60 0.30
H17 -0.01 0.01 0.02 3.85 0.88 1.55
H18 -0.05 -0.01 0.01 2.16 0.46 -0.99
H19 -0.03 0.02 0.04 2.66 3.05 -0.50
H20 0.17 0.20 0.16 1.15 0.61 1.89
H21 0.09 -0.94 -0.36 1.02 -1.66 -0.15
H22 0.06 0.06 0.03 -0.90 -3.00 -1.00
H23 -0.03 0.06 0.01 -3.55 0.24 -0.19
H24 0.18 0.01 0.03 -1.64 1.60 0.66

# C#C/C(=C/[N+](=O)[O-])C1CC1

Energy above the relaxed shape: 0.53 eV

atom Fx Fy Fz x y z
C1 4.77 -1.89 8.05 1.87 -0.39 2.01
C2 -4.51 2.07 -7.46 1.30 -0.17 1.04
C3 0.14 -1.11 1.53 0.54 0.17 -0.18
C4 -0.62 0.39 -0.70 1.32 0.55 -1.20
N5 -1.38 0.55 -1.26 0.85 0.91 -2.52
O6 -0.23 -0.44 0.71 1.70 1.38 -3.29
O7 1.62 -0.10 0.79 -0.36 0.80 -2.85
C8 1.29 0.47 -2.05 -0.93 -0.08 -0.11
C9 -1.00 -1.13 -0.61 -1.45 -1.21 0.70
C10 0.04 2.26 2.15 -1.65 0.16 1.14
H11 -0.87 0.34 -1.50 2.43 -0.60 2.94
H12 0.57 -0.09 0.13 2.36 0.73 -1.12
H13 0.04 -0.08 0.36 -1.43 0.14 -1.05
H14 0.28 -0.39 0.32 -0.73 -1.80 1.22
H15 0.48 0.02 0.20 -2.31 -1.73 0.28
H16 0.41 -0.44 0.33 -2.61 0.67 1.01
H17 -1.03 -0.42 -0.99 -1.01 0.52 2.00

# C#C[C@@H](CCC(C)=O)N=O

Energy above the relaxed shape: 0.49 eV

atom Fx Fy Fz x y z
C1 -3.23 -3.82 0.99 -2.08 -1.12 1.86
C2 2.50 2.80 -0.66 -1.33 -0.24 1.63
C3 -2.57 -0.37 -1.08 -0.38 0.87 1.38
C4 1.57 -0.24 0.86 -0.43 1.29 -0.12
C5 -1.19 1.06 0.84 -0.12 0.14 -1.08
C6 4.89 0.98 1.76 1.22 -0.39 -0.96
C7 0.26 -0.96 0.36 1.56 -1.61 -1.75
O8 -3.06 -1.28 -1.75 2.15 0.15 -0.27
N9 2.30 -0.16 0.59 -0.92 2.06 2.17
O10 -1.43 0.07 -0.47 0.00 2.49 2.86
H11 1.19 1.44 -0.40 -2.79 -1.95 2.09
H12 1.02 0.02 0.36 0.59 0.61 1.69
H13 -1.05 0.30 -0.25 -1.38 1.72 -0.32
H14 -0.18 -0.27 -0.11 0.32 2.09 -0.23
H15 0.05 0.05 -0.50 -0.29 0.47 -2.09
H16 -0.46 -0.33 0.04 -0.80 -0.68 -0.92
H17 -0.44 0.11 -0.89 1.22 -1.50 -2.75
H18 0.31 0.38 -0.10 1.01 -2.49 -1.34
H19 -0.48 0.20 0.39 2.63 -1.83 -1.79